Bond dissociation enthalpy by substituent (calculated, isolated molecules, 298.15 K, ±2 kJ/mol)

substituent	molecule	product	bond dissociation enthalpy (kJ/mol)
acetyl	CC(=O)CNC(=O)NCO	CC(=O)C[NH] + O=[C]NCO	409
chloro	O=C(NCO)NCCl	O=[C]NCO + [NH]CCl	404
carbamoyl	NC(=O)CNC(=O)NCO	[NH]CC(N)=O + O=[C]NCO	402
isopropyl	CC(C)CNC(=O)NCO	CC(C)C[NH] + O=[C]NCO	403
methylsulfonyl	CS(=O)(=O)CNC(=O)NCO	CS(=O)(=O)C[NH] + O=[C]NCO	412
bromo	O=C(NCO)NCBr	O=[C]NCO + [NH]CBr	404
vinyl	C=CCNC(=O)NCO	C=CC[NH] + O=[C]NCO	405
methyl	CCNC(=O)NCO	CC[NH] + O=[C]NCO	404
trifluoromethyl	O=C(NCO)NCC(F)(F)F	O=[C]NCO + [NH]CC(F)(F)F	406
carboxy	O=C(O)CNC(=O)NCO	[NH]CC(=O)O + O=[C]NCO	403
acetoxy	CC(=O)OCNC(=O)NCO	CC(=O)OC[NH] + O=[C]NCO	416
hydroxy	O=C(NCO)NCO	O=[C]NCO + [NH]CO	412
mercapto	O=C(NCO)NCS	O=[C]NCO + [NH]CS	406
cyano	N#CCNC(=O)NCO	N#CC[NH] + O=[C]NCO	403
tert-butyl	CC(C)(C)CNC(=O)NCO	CC(C)(C)C[NH] + O=[C]NCO	404
dimethylamino	CN(C)CNC(=O)NCO	CN(C)C[NH] + O=[C]NCO	414
hydroxymethyl	O=C(NCO)NCCO	O=[C]NCO + [NH]CCO	403
cyclopropyl	O=C(NCO)NCC1CC1	O=[C]NCO + [NH]CC1CC1	405
phenyl	O=C(NCO)NCc1ccccc1	O=[C]NCO + [NH]Cc1ccccc1	407
benzyl	O=C(NCO)NCCc1ccccc1	O=[C]NCO + [NH]CCc1ccccc1	411

substituent	molecule	product	bond dissociation enthalpy (kJ/mol)
methyl	CC#CCC(C)OC(C)=O	CC#CCC(C)[O] + C[C]=O	421
acetyl	CC#CCC(OC(C)=O)C(C)=O	CC#CCC([O])C(C)=O + C[C]=O	416
trifluoromethoxy	CC#CCC(OC(C)=O)OC(F)(F)F	CC#CCC([O])OC(F)(F)F + C[C]=O	411
chloro	CC#CCC(Cl)OC(C)=O	CC#CCC([O])Cl + C[C]=O	409
hydroxy	CC#CCC(O)OC(C)=O	CC#CCC([O])O + C[C]=O	421
methoxy	CC#CCC(OC)OC(C)=O	CC#CCC([O])OC + C[C]=O	412
H	CC#CCCOC(C)=O	CC#CCC[O] + C[C]=O	416

substituent	molecule	product	bond dissociation enthalpy (kJ/mol)
oxiranyl	COCCC(=O)CC1CO1	[CH2]COC + O=[C]CC1CO1	357
H	COCCC(C)=O	[CH2]COC + C[C]=O	353
methyl	CCC(=O)CCOC	CC[C]=O + [CH2]COC	354
hydroxy	COCCC(=O)CO	[CH2]COC + O=[C]CO	368
4-methylphenyl	COCCC(=O)Cc1ccc(C)cc1	[CH2]COC + Cc1ccc(C[C]=O)cc1	357
4-(trifluoromethyl)phenyl	COCCC(=O)Cc1ccc(C(F)(F)F)cc1	[CH2]COC + O=[C]Cc1ccc(C(F)(F)F)cc1	358
propynyl	CC#CCC(=O)CCOC	CC#CC[C]=O + [CH2]COC	358
hydroxymethyl	COCCC(=O)CCO	[CH2]COC + O=[C]CCO	360